Computed effects of one substituent (gas phase, 298.15 K, ±2 kJ/mol)

**Bond dissociation enthalpy**

| substituent | molecule | product | bond dissociation enthalpy (kJ/mol) |
| --- | --- | --- | --- |
| 2-furyl | CC(=O)CCC(Cl)c1ccco1 | CC(=O)CC[C](Cl)c1ccco1 + [H] | 355.9 |
| 4-cyanophenyl | CC(=O)CCC(Cl)c1ccc(C#N)cc1 | CC(=O)CC[C](Cl)c1ccc(C#N)cc1 + [H] | 359.3 |
| 4-pyridyl | CC(=O)CCC(Cl)c1ccncc1 | CC(=O)CC[C](Cl)c1ccncc1 + [H] | 365.5 |
| carboxymethyl | CC(=O)CCC(Cl)CC(=O)O | CC(=O)CC[C](Cl)CC(=O)O + [H] | 394.3 |
| trifluoromethyl | CC(=O)CCC(Cl)C(F)(F)F | CC(=O)CC[C](Cl)C(F)(F)F + [H] | 412.3 |

**Deprotonation enthalpy**

| substituent | molecule | product | deprotonation enthalpy (kJ/mol) |
| --- | --- | --- | --- |
| formyl | NC(CC=O)CC(F)(F)F | [NH-]C(CC=O)CC(F)(F)F | 1579.5 |
| chloro | NC(CCl)CC(F)(F)F | [NH-]C(CCl)CC(F)(F)F | 1581.0 |
| methylthio | CSCC(N)CC(F)(F)F | CSCC([NH-])CC(F)(F)F | 1590.3 |
| ethynyl | C#CCC(N)CC(F)(F)F | C#CCC([NH-])CC(F)(F)F | 1598.4 |
| isopropyl | CC(C)CC(N)CC(F)(F)F | CC(C)CC([NH-])CC(F)(F)F | 1607.4 |

**Proton affinity**

| substituent | molecule | product | proton affinity (kJ/mol) |
| --- | --- | --- | --- |
| fluoro | O=C(CO)OCF | OCC(=[OH+])OCF | 801.7 |
| methylsulfonyl | CS(=O)(=O)COC(=O)CO | CS(=O)(=O)COC(=[OH+])CO | 815.2 |
| phenyl | O=C(CO)OCc1ccccc1 | OCC(=[OH+])OCc1ccccc1 | 822.9 |
| methylthio | CSCOC(=O)CO | CSCOC(=[OH+])CO | 842.0 |
| tert-butyl | CC(C)(C)COC(=O)CO | CC(C)(C)COC(=[OH+])CO | 848.6 |